Calculated positions (Å), relaxed molecules. Atoms in the order of the SMILES, hydrogens last

## C#C[C@@H](CC#N)C(=O)O

Double bond: C7=O8
Triple bonds: C1#C2, C5#N6

C3 [C@@H]: H11, C4, C7 clockwise seen from C2

{"atoms": ["C", "C", "C", "C", "C", "N", "C", "O", "O", "H", "H", "H", "H", "H"],
 "positions": [[0.22, -2.718, -0.485], [0.293, -1.521, -0.367], [0.336, -0.067, -0.227], [-0.847, 0.58, -0.959], [-0.725, 2.037, -0.972], [-0.589, 3.184, -0.984], [0.297, 0.291, 1.254], [-0.689, 0.634, 1.843], [1.505, 0.156, 1.816], [0.168, -3.773, -0.587], [1.277, 0.303, -0.635], [-0.877, 0.219, -1.984], [-1.774, 0.303, -0.464], [1.404, 0.371, 2.753]]}

## Cl[C@@H]1[C@@H]2[C@H](Br)[C@H]12

C4 [C@H]: H9, Br5, C6 anticlockwise seen from C3

{"atoms": ["Cl", "C", "C", "C", "Br", "C", "H", "H", "H", "H"],
 "positions": [[-2.312, 0.542, 0.717], [-0.618, 0.079, 0.978], [0.524, 0.642, 0.232], [0.362, -0.003, -1.083], [-0.989, 0.46, -2.398], [0.136, -0.843, 0.107], [-0.467, -0.05, 2.041], [1.412, 1.095, 0.637], [1.274, -0.195, -1.631], [0.677, -1.727, 0.399]]}

## C=C(C)/C=C(\CO)C1CC1

Double bonds: C1=C2, C4=C5

C4=C5 Z: C2 and C6 on the same side

{"atoms": ["C", "C", "C", "C", "C", "C", "O", "C", "C", "C", "H", "H", "H", "H", "H", "H", "H", "H", "H", "H", "H", "H", "H", "H"],
 "positions": [[1.607, -1.636, 1.392], [1.246, -1.525, 0.108], [1.94, -2.301, -0.976], [0.114, -0.694, -0.334], [-0.153, 0.58, -0.002], [0.752, 1.433, 0.846], [1.051, 2.672, 0.204], [-1.385, 1.274, -0.463], [-2.612, 0.53, -0.891], [-2.601, 1.244, 0.433], [2.434, -2.268, 1.686], [1.069, -1.119, 2.174], [2.376, -1.628, -1.716], [1.227, -2.936, -1.504], [2.728, -2.93, -0.569], [-0.56, -1.18, -1.034], [0.245, 1.707, 1.77], [1.667, 0.901, 1.1], [1.57, 2.472, -0.578], [-1.209, 2.225, -0.946], [-3.2, 0.954, -1.69], [-2.593, -0.548, -0.866], [-3.179, 2.15, 0.539], [-2.538, 0.629, 1.318]]}

## O=C=C/C=C\CC(=O)O

Double bonds: O1=C2, C2=C3, C4=C5, C7=O8

C4=C5 Z: C3 and C6 on the same side

{"atoms": ["O", "C", "C", "C", "C", "C", "C", "O", "O", "H", "H", "H", "H", "H", "H"],
 "positions": [[2.849, 0.851, -2.976], [2.126, 0.675, -2.087], [1.304, 0.475, -1.073], [0.968, -0.865, -0.619], [0.218, -1.136, 0.459], [-0.341, -0.077, 1.376], [-1.537, 0.587, 0.746], [-1.516, 1.63, 0.144], [-2.659, -0.145, 0.894], [0.844, 1.358, -0.652], [1.347, -1.691, -1.206], [-0.009, -2.166, 0.688], [0.397, 0.7, 1.565], [-0.638, -0.522, 2.321], [-3.355, 0.327, 0.42]]}